Calculated bonds broken and formed (isolated molecules, 298.15 K, bond dissociation enthalpies in kcal/mol, from a machine-learned potential, ±0.6 kcal/mol):

NCc1cccc(CCC(=O)O)c1 + N (ammonia) -> NN (hydrazine) + Cc1cccc(CCC(=O)O)c1; broken N-C in NCc1cccc(CCC(=O)O)c1 73.5, N-H in N (ammonia) 107.2; formed N-N in NN (hydrazine) 65.4, C-H in Cc1cccc(CCC(=O)O)c1 89.7; ΔH 180.7 - 155.1 = 25.6 kcal/mol

CC#Cc1ccc([N+](=O)[O-])cc1 + F (hydrogen fluoride) -> O=[N+]([O-])c1ccc(C#CCF)cc1 + [H][H] (hydrogen); broken C-H in CC#Cc1ccc([N+](=O)[O-])cc1 88.6, F-H in F (hydrogen fluoride) 136.3; formed C-F in O=[N+]([O-])c1ccc(C#CCF)cc1 94.4, H-H in [H][H] (hydrogen) 104.1; ΔH 224.9 - 198.5 = 26.4 kcal/mol